Effects of one substituent (calculated, gas phase, 298.15 K, from a machine-learned potential, ±1.8 kJ/mol)

**Bond dissociation enthalpy**

substituent	molecule	product	bond dissociation enthalpy (kJ/mol)
tert-butyl	CSCC(C)CC(C)(C)C	CSC[C](C)CC(C)(C)C + [H]	391.5
ethyl	CCCC(C)CSC	CCC[C](C)CSC + [H]	400.1
fluoro	CSCC(C)CF	CSC[C](C)CF + [H]	401.1
acetoxy	CSCC(C)COC(C)=O	CSC[C](C)COC(C)=O + [H]	403.3
amino	CSCC(C)CN	CSC[C](C)CN + [H]	403.4
formyl	CSCC(C)CC=O	CSC[C](C)CC=O + [H]	404.7
hydroxy	CSCC(C)CO	CSC[C](C)CO + [H]	405.9
acetyl	CSCC(C)CC(C)=O	CSC[C](C)CC(C)=O + [H]	407.0

**Proton affinity**

substituent	molecule	product	proton affinity (kJ/mol)
H	C=CNC(=O)O	C=CNC(O)=[OH+]	818.2
chloromethyl	C=CN(CCl)C(=O)O	C=CN(CCl)C(O)=[OH+]	821.4
dihydroxyboryl	C=CN(B(O)O)C(=O)O	C=CN(B(O)O)C(O)=[OH+]	857.6
methoxymethyl	C=CN(COC)C(=O)O	C=CN(COC)C(O)=[OH+]	859.9
4-methoxyphenyl	C=CN(C(=O)O)c1ccc(OC)cc1	C=CN(C(O)=[OH+])c1ccc(OC)cc1	883.7
tert-butyl	C=CN(C(=O)O)C(C)(C)C	C=CN(C(O)=[OH+])C(C)(C)C	888.9
2-hydroxyethyl	C=CN(CCO)C(=O)O	C=CN(CCO)C(O)=[OH+]	888.9